**Geometry (calculated, gas phase, Å, at the energy minimum)**

49
C16H28N2O2S
H -2.44 2.73 -0.49
H 0.31 2.07 -2.22
C -0.96 -2.47 -1.39
H 0.79 -0.19 -1.11
N 0.55 0.28 -0.24
H -1.11 2.27 -3.23
H 3.02 0.78 -0.24
H -1.88 -3.03 -1.20
H -0.61 -2.07 -0.44
H 2.96 -0.97 -0.05
H 3.43 -0.00 4.51
C 0.85 -1.02 1.81
H -2.72 0.07 -2.82
N 1.47 0.20 3.95
C -3.20 -0.49 -0.84
C -0.66 0.87 -0.16
H 2.73 1.58 4.82
C -0.11 0.38 -3.52
H -3.99 -1.17 -1.15
H 3.91 -0.81 2.21
C -1.23 -1.38 -2.39
H -0.84 0.21 -4.32
C -3.71 0.93 -0.53
C 1.37 -1.08 3.25
H 1.29 1.05 1.49
H 0.79 0.87 3.63
H -3.07 2.31 -2.09
C -1.45 1.04 -1.47
H 2.34 -1.56 3.30
C 2.77 0.76 4.11
H 0.85 0.59 -3.98
H 4.86 0.19 1.14
C -2.68 1.91 -1.15
C -0.56 1.55 -2.62
S 3.66 1.52 2.68
H -3.78 1.09 0.55
C -2.16 -0.25 -1.94
H -0.23 -0.88 1.85
H -1.66 -1.83 -3.29
H -4.70 1.09 -0.95
H -2.72 -0.92 0.04
C 1.38 0.12 0.94
H 1.04 -1.98 1.32
C 2.83 -0.02 0.48
O 0.04 -0.82 -2.77
C 3.88 0.08 1.59
H 0.69 -1.73 3.81
O -1.09 1.30 0.91
H -0.22 -3.16 -1.78
SMILES: C[C@@H]1OCC[C@@]2(C(=O)N[C@H]3CCNCSCC3)CCC[C@H]12